# Bond strengths of C#Cc1cc2ccc(CO)cc2o1, calculated (isolated molecules, 298.15 K, ±0.6 kcal/mol)

bond	radicals formed	bond dissociation enthalpy (kcal/mol)
C-C	[C]#C + OCc1ccc2c[c]oc2c1	146.3
C-C	C#Cc1cc2cc[c]cc2o1 + [CH2]O	99.5
C-O	C#Cc1cc2ccc([CH2])cc2o1 + hydroxyl radical ([OH])	80.3
C-H	[C]#Cc1cc2ccc(CO)cc2o1 + hydrogen atom ([H])	125.6
C-H	C#Cc1[c]c2ccc(CO)cc2o1 + hydrogen atom ([H])	120.7
C-H	C#Cc1cc2[c]cc(CO)cc2o1 + hydrogen atom ([H])	113.5
C-H	C#Cc1cc2c[c]c(CO)cc2o1 + hydrogen atom ([H])	113.7
C-H	C#Cc1cc2ccc([CH]O)cc2o1 + hydrogen atom ([H])	82.0
O-H	C#Cc1cc2ccc(C[O])cc2o1 + hydrogen atom ([H])	105.4
C-H	C#Cc1cc2ccc(CO)[c]c2o1 + hydrogen atom ([H])	115.3